**Calculated conformers (isolated molecules, atoms numbered as in the SMILES, hydrogens last, from a machine-learned potential, ±0.1 kcal/mol)**

**CC(=O)[C@@]1(S(C)(=O)=O)NC[C@@H]([N+](=O)[O-])C[C@H]1B(O)O**

| conformer | shape | relative energy (kcal/mol) |
| --- | --- | --- |
| 1 | C1-C2-C4-S5 -90°; C2-C4-S5-C6 56°; C10-C11-N12-O13 -135°; C15-C16-B17-O18 -4°; C16-B17-O18-H33 -177°; C2 on C4 axial; S5 on C4 equatorial; N12 on C11 equatorial; B17 on C16 equatorial; hydrogen bond N9-H···O8 2.24 Å; hydrogen bond O19-H···O7 1.80 Å | 0.00 |
| 2 | C1-C2-C4-S5 45°; C2-C4-S5-C6 151°; C10-C11-N12-O13 27°; C15-C16-B17-O18 18°; C16-B17-O18-H33 0°; hydrogen bond N9-H···O3 2.04 Å; hydrogen bond O19-H···O7 1.86 Å | 4.78 |
| 3 | C1-C2-C4-S5 8°; C2-C4-S5-C6 174°; C10-C11-N12-O13 54°; C15-C16-B17-O18 -97°; C16-B17-O18-H33 -9°; C2 on C4 axial; S5 on C4 equatorial; N12 on C11 equatorial; B17 on C16 equatorial | 4.95 |
| 4 | C1-C2-C4-S5 -53°; C2-C4-S5-C6 -170°; C10-C11-N12-O13 -137°; C15-C16-B17-O18 53°; C16-B17-O18-H33 -179°; C2 on C4 axial; S5 on C4 equatorial; N12 on C11 equatorial; B17 on C16 equatorial | 11.80 |

**CC(=O)[C@@]1(S(C)(=O)=O)NC[C@H]([N+](=O)[O-])C[C@H]1B(O)O**

| conformer | shape | relative energy (kcal/mol) |
| --- | --- | --- |
| 1 | C1-C2-C4-S5 -102°; C2-C4-S5-C6 -66°; C10-C11-N12-O13 54°; C15-C16-B17-O18 -167°; C16-B17-O18-H33 -2°; C2 on C4 equatorial; S5 on C4 axial; N12 on C11 equatorial; B17 on C16 axial; hydrogen bond O18-H···O3 1.98 Å | 0.00 |
| 2 | C1-C2-C4-S5 75°; C2-C4-S5-C6 56°; C10-C11-N12-O13 67°; C15-C16-B17-O18 96°; C16-B17-O18-H33 -179° | 1.45 |
| 3 | C1-C2-C4-S5 -99°; C2-C4-S5-C6 -53°; C10-C11-N12-O13 120°; C15-C16-B17-O18 -77°; C16-B17-O18-H33 -6°; C2 on C4 equatorial; S5 on C4 axial; N12 on C11 equatorial; B17 on C16 axial | 1.64 |
| 4 | C1-C2-C4-S5 72°; C2-C4-S5-C6 59°; C10-C11-N12-O13 98°; C15-C16-B17-O18 -82°; C16-B17-O18-H33 -4° | 1.76 |
| 5 | C1-C2-C4-S5 70°; C2-C4-S5-C6 60°; C10-C11-N12-O13 -57°; C15-C16-B17-O18 -79°; C16-B17-O18-H33 175° | 3.91 |

**CC(=O)[C@@]1(S(N)(=O)=O)CCC[C@H](N(C)C)C1**

| conformer | shape | relative energy (kcal/mol) |
| --- | --- | --- |
| 1 | C1-C2-C4-S5 92°; C2-C4-S5-N6 64°; C4-S5-N6-H20 74°; C11-C12-N13-C14 170°; C2 on C4 axial; S5 on C4 equatorial; N13 on C12 equatorial | 0.00 |
| 2 | C1-C2-C4-S5 -83°; C2-C4-S5-N6 -63°; C4-S5-N6-H20 -119°; C11-C12-N13-C14 -71°; C2 on C4 axial; S5 on C4 equatorial; N13 on C12 equatorial | 0.55 |
| 3 | C1-C2-C4-S5 83°; C2-C4-S5-N6 63°; C4-S5-N6-H20 -111°; C11-C12-N13-C14 -71°; C2 on C4 axial; S5 on C4 equatorial; N13 on C12 equatorial | 0.59 |
| 4 | C1-C2-C4-S5 82°; C2-C4-S5-N6 63°; C4-S5-N6-H20 -112°; C11-C12-N13-C14 71°; C2 on C4 axial; S5 on C4 equatorial; N13 on C12 equatorial | 0.74 |
| 5 | C1-C2-C4-S5 76°; C2-C4-S5-N6 176°; C4-S5-N6-H20 -111°; C11-C12-N13-C14 -71°; C2 on C4 axial; S5 on C4 equatorial; N13 on C12 equatorial | 1.61 |